**Effects of one substituent, computed (isolated molecules, 298.15 K, ±0.5 kcal/mol)**

Bond dissociation enthalpy:

| substituent | molecule | product | bond dissociation enthalpy (kcal/mol) |
| --- | --- | --- | --- |
| tert-butyl | CC(C)(C)c1ccc(S)[nH]1 | CC(C)(C)c1[c]cc(S)[nH]1 + [H] | 118.0 |
| phenyl | Sc1ccc(-c2ccccc2)[nH]1 | Sc1c[c]c(-c2ccccc2)[nH]1 + [H] | 119.0 |
| 4-chlorophenyl | Sc1ccc(-c2ccc(Cl)cc2)[nH]1 | Sc1c[c]c(-c2ccc(Cl)cc2)[nH]1 + [H] | 119.0 |
| isopropyl | CC(C)c1ccc(S)[nH]1 | CC(C)c1[c]cc(S)[nH]1 + [H] | 119.1 |
| carboxymethyl | O=C(O)Cc1ccc(S)[nH]1 | O=C(O)Cc1[c]cc(S)[nH]1 + [H] | 119.1 |
| hydroxymethyl | OCc1ccc(S)[nH]1 | OCc1[c]cc(S)[nH]1 + [H] | 119.2 |
| H | Sc1ccc[nH]1 | Sc1c[c]c[nH]1 + [H] | 119.2 |
| amino | Nc1ccc(S)[nH]1 | Nc1[c]cc(S)[nH]1 + [H] | 119.4 |
| formyl | O=Cc1ccc(S)[nH]1 | O=Cc1[c]cc(S)[nH]1 + [H] | 119.6 |
| acetamido | CC(=O)Nc1ccc(S)[nH]1 | CC(=O)Nc1[c]cc(S)[nH]1 + [H] | 119.8 |
| ethynyl | C#Cc1ccc(S)[nH]1 | C#Cc1[c]cc(S)[nH]1 + [H] | 119.9 |
| trifluoromethyl | FC(F)(F)c1ccc(S)[nH]1 | FC(F)(F)c1[c]cc(S)[nH]1 + [H] | 120.6 |
| nitro | O=[N+]([O-])c1ccc(S)[nH]1 | O=[N+]([O-])c1[c]cc(S)[nH]1 + [H] | 121.5 |

| substituent | molecule | product | bond dissociation enthalpy (kcal/mol) |
| --- | --- | --- | --- |
| amino | CC(=O)OCC(=O)CN | CC(=O)OCC(=O)[CH]N + [H] | 76.1 |
| acetamido | CC(=O)NCC(=O)COC(C)=O | CC(=O)N[CH]C(=O)COC(C)=O + [H] | 80.9 |
| hydroxy | CC(=O)OCC(=O)CO | CC(=O)OCC(=O)[CH]O + [H] | 81.4 |
| mercapto | CC(=O)OCC(=O)CS | CC(=O)OCC(=O)[CH]S + [H] | 81.6 |
| phenyl | CC(=O)OCC(=O)Cc1ccccc1 | CC(=O)OCC(=O)[CH]c1ccccc1 + [H] | 84.5 |
| methoxy | COCC(=O)COC(C)=O | CO[CH]C(=O)COC(C)=O + [H] | 85.7 |
| methylthio | CSCC(=O)COC(C)=O | CS[CH]C(=O)COC(C)=O + [H] | 86.2 |
| cyclopropyl | CC(=O)OCC(=O)CC1CC1 | CC(=O)OCC(=O)[CH]C1CC1 + [H] | 88.1 |
| cyano | CC(=O)OCC(=O)CC#N | CC(=O)OCC(=O)[CH]C#N + [H] | 89.9 |
| trifluoromethoxy | CC(=O)OCC(=O)COC(F)(F)F | CC(=O)OCC(=O)[CH]OC(F)(F)F + [H] | 90.5 |
| 2-hydroxyethyl | CC(=O)OCC(=O)CCCO | CC(=O)OCC(=O)[CH]CCO + [H] | 91.5 |
| fluoro | CC(=O)OCC(=O)CF | CC(=O)OCC(=O)[CH]F + [H] | 91.6 |
| methyl | CCC(=O)COC(C)=O | C[CH]C(=O)COC(C)=O + [H] | 91.6 |
| benzyl | CC(=O)OCC(=O)CCc1ccccc1 | CC(=O)OCC(=O)[CH]Cc1ccccc1 + [H] | 92.3 |
| carbamoyl | CC(=O)OCC(=O)CC(N)=O | CC(=O)OCC(=O)[CH]C(N)=O + [H] | 93.0 |
| methoxycarbonyl | COC(=O)CC(=O)COC(C)=O | COC(=O)[CH]C(=O)COC(C)=O + [H] | 93.1 |
| tert-butyl | CC(=O)OCC(=O)CC(C)(C)C | CC(=O)OCC(=O)[CH]C(C)(C)C + [H] | 93.4 |
| aminomethyl | CC(=O)OCC(=O)CCN | CC(=O)OCC(=O)[CH]CN + [H] | 94.8 |
| hydroxymethyl | CC(=O)OCC(=O)CCO | CC(=O)OCC(=O)[CH]CO + [H] | 95.3 |
| methylsulfonyl | CC(=O)OCC(=O)CS(C)(=O)=O | CC(=O)OCC(=O)[CH]S(C)(=O)=O + [H] | 99.9 |

Proton affinity:

| substituent | molecule | product | proton affinity (kcal/mol) |
| --- | --- | --- | --- |
| cyano | C#CCN(C)C(=O)CC#N | C#CCN(C)C(=[OH+])CC#N | 206.7 |
| fluoro | C#CCN(C)C(=O)CF | C#CCN(C)C(=[OH+])CF | 213.2 |
| chloro | C#CCN(C)C(=O)CCl | C#CCN(C)C(=[OH+])CCl | 213.4 |
| methylsulfonyl | C#CCN(C)C(=O)CS(C)(=O)=O | C#CCN(C)C(=[OH+])CS(C)(=O)=O | 213.8 |
| hydroxy | C#CCN(C)C(=O)CO | C#CCN(C)C(=[OH+])CO | 216.1 |
| H | C#CCN(C)C(C)=O | C#CCN(C)C(C)=[OH+] | 216.3 |
| ethynyl | C#CCC(=O)N(C)CC#C | C#CCC(=[OH+])N(C)CC#C | 217.2 |
| methyl | C#CCN(C)C(=O)CC | C#CCN(C)C(=[OH+])CC | 218.2 |
| isopropyl | C#CCN(C)C(=O)CC(C)C | C#CCN(C)C(=[OH+])CC(C)C | 219.2 |
| ethyl | C#CCN(C)C(=O)CCC | C#CCN(C)C(=[OH+])CCC | 219.3 |
| carboxy | C#CCN(C)C(=O)CC(=O)O | C#CCN(C)C(=[OH+])CC(=O)O | 219.9 |
| methylthio | C#CCN(C)C(=O)CSC | C#CCN(C)C(=[OH+])CSC | 220.6 |
| tert-butyl | C#CCN(C)C(=O)CC(C)(C)C | C#CCN(C)C(=[OH+])CC(C)(C)C | 221.0 |
| cyclopropyl | C#CCN(C)C(=O)CC1CC1 | C#CCN(C)C(=[OH+])CC1CC1 | 222.6 |
| phenyl | C#CCN(C)C(=O)Cc1ccccc1 | C#CCN(C)C(=[OH+])Cc1ccccc1 | 222.6 |
| hydroxymethyl | C#CCN(C)C(=O)CCO | C#CCN(C)C(=[OH+])CCO | 222.9 |
| methoxycarbonyl | C#CCN(C)C(=O)CC(=O)OC | C#CCN(C)C(=[OH+])CC(=O)OC | 225.0 |
| carbamoyl | C#CCN(C)C(=O)CC(N)=O | C#CCN(C)C(=[OH+])CC(N)=O | 225.2 |
| dimethylamino | C#CCN(C)C(=O)CN(C)C | C#CCN(C)C(=[OH+])CN(C)C | 228.2 |
| aminomethyl | C#CCN(C)C(=O)CCN | C#CCN(C)C(=[OH+])CCN | 232.0 |